Conformers, computed (isolated molecules, atoms numbered as in the SMILES, hydrogens last, machine-learned potential, ±0.1 kcal/mol)

O=C(O[C@H]1CCCCS1)C1CC1

conformer: shape | ΔE (kcal/mol)
1: O1-C2-O3-C4 0°; C2-O3-C4-C5 85°; O1-C2-C10-C11 -36°; O3 on C4 axial | 0.00
2: O1-C2-O3-C4 -1°; C2-O3-C4-C5 87°; O1-C2-C10-C11 144°; O3 on C4 axial | 0.75
3: O1-C2-O3-C4 -1°; C2-O3-C4-C5 83°; O1-C2-C10-C11 31° | 4.54
4: O1-C2-O3-C4 3°; C2-O3-C4-C5 -66°; O1-C2-C10-C11 35° | 5.05
5: O1-C2-O3-C4 -2°; C2-O3-C4-C5 86°; O1-C2-C10-C11 -33° | 6.12

F/C=N/CF

1: C2-N3-C4-F5 0° | 0.00
2: C2-N3-C4-F5 180° | 4.70

CC(C)[C@H]1CCC[C@H](C)N1

1: C1-C2-C4-C5 70°; C2 on C4 equatorial; C9 on C8 axial | 0.00
2: C1-C2-C4-C5 -61°; C2 on C4 equatorial; C9 on C8 axial | 0.15
3: C1-C2-C4-C5 64°; C2 on C4 equatorial; C9 on C8 axial | 0.86
4: C1-C2-C4-C5 51° | 3.17
5: C1-C2-C4-C5 -72° | 3.49

CC(C)[C@H]1CCC[C@@H](C)N1

1: C1-C2-C4-C5 179°; C2 on C4 equatorial; C9 on C8 equatorial | 0.00
2: C1-C2-C4-C5 -64°; C2 on C4 equatorial; C9 on C8 equatorial | 0.14
3: C1-C2-C4-C5 53°; C2 on C4 equatorial; C9 on C8 equatorial | 0.93
4: C1-C2-C4-C5 166°; C2 on C4 equatorial; C9 on C8 equatorial | 1.04
5: C1-C2-C4-C5 -57° | 5.93